## Computed bonds broken and formed (gas phase, 298.15 K, bond dissociation enthalpies in kJ/mol, ±2 kJ/mol)

CC=CCOS(C)(=O)=O + O (water) -> CC=CO + COS(C)(=O)=O (methyl methanesulfonate)
Broken: C-C in CC=CCOS(C)(=O)=O 425, O-H in O (water) 496
Formed: C-O in CC=CO 455, C-H in COS(C)(=O)=O (methyl methanesulfonate) 419
ΔH = 921 - 874 = 47 kJ/mol

CCCC=CCBr + ClCl (chlorine) -> CCCCl + ClC=CCBr
Broken: C-C in CCCC=CCBr 427, Cl-Cl in ClCl (chlorine) 242
Formed: C-Cl in CCCCl 356, C-Cl in ClC=CCBr 399
ΔH = 669 - 755 = -86 kJ/mol

CCCC=CCC(C)C + BrBr (bromine) -> CCBr (bromoethane) + CC(C)CC=CCBr
Broken: C-C in CCCC=CCC(C)C 310, Br-Br in BrBr (bromine) 192
Formed: C-Br in CCBr (bromoethane) 296, C-Br in CC(C)CC=CCBr 238
ΔH = 502 - 534 = -32 kJ/mol

CCCC=CCC=O + Cl (hydrogen chloride) -> CCCC=CCl + CC=O (acetaldehyde)
Broken: C-C in CCCC=CCC=O 392, Cl-H in Cl (hydrogen chloride) 431
Formed: C-Cl in CCCC=CCl 400, C-H in CC=O (acetaldehyde) 399
ΔH = 823 - 799 = 24 kJ/mol

CCCC=CCOC + N (ammonia) -> CON + CC=CCCC
Broken: O-C in CCCC=CCOC 295, N-H in N (ammonia) 449
Formed: O-N in CON 231, C-H in CC=CCCC 365
ΔH = 744 - 596 = 148 kJ/mol